Enthalpies of isomers (calculated, isolated molecules, 298.15 K, from a machine-learned potential, ±0.009 eV)

C5H6N4O:

isomer: relative enthalpy (eV)
O/N=C/Nc1ccnnc1: 0.152
O/N=C\Nc1ccnnc1: 0.000

C7H7FO3:

C=C/C=C(/F)C(=O)CC(=O)O: 0.071
C=C/C=C(\F)C(=O)CC(=O)O: 0.000